**Calculated heats of reaction (gas phase, 298.15 K, ±0.03 eV)**

{"reaction": "CSC(O)C(=O)OCS -> CSC(=O)C(=O)OCS + [H][H] (hydrogen)", "type": "loss of hydrogen from the alcohol", "delta_h_ev": 0.595, "delta_g_ev": 0.214}
{"reaction": "CSC(O)C(=O)OCS(C)(=O)=O + ClCl (chlorine) -> CSC(O)C(=O)OCS(=O)(=O)CCl + Cl (hydrogen chloride)", "type": "chlorination of a saturated carbon", "delta_h_ev": -1.095, "delta_g_ev": -1.056}